Computed bond dissociation enthalpy by substituent (isolated molecules, 298.15 K, machine-learned potential, ±1.8 kJ/mol):

| substituent | molecule | product | bond dissociation enthalpy (kJ/mol) |
| --- | --- | --- | --- |
| amino | CC(CN)CBr | CC([CH]Br)CN + [H] | 415.2 |
| H | CC(C)CBr | CC(C)[CH]Br + [H] | 414.9 |
| hydroxymethyl | CC(CBr)CCO | CC([CH]Br)CCO + [H] | 412.8 |
| nitro | CC(CBr)C[N+](=O)[O-] | CC([CH]Br)C[N+](=O)[O-] + [H] | 415.1 |
| methyl | CCC(C)CBr | CCC(C)[CH]Br + [H] | 413.6 |
| phenyl | CC(CBr)Cc1ccccc1 | CC([CH]Br)Cc1ccccc1 + [H] | 417.1 |
| methylsulfonyl | CC(CBr)CS(C)(=O)=O | CC([CH]Br)CS(C)(=O)=O + [H] | 414.0 |
| hydroxy | CC(CO)CBr | CC([CH]Br)CO + [H] | 414.8 |
| cyano | CC(CBr)CC#N | CC([CH]Br)CC#N + [H] | 416.3 |
| methoxycarbonyl | COC(=O)CC(C)CBr | COC(=O)CC(C)[CH]Br + [H] | 416.4 |
| fluoro | CC(CF)CBr | CC([CH]Br)CF + [H] | 416.7 |
| cyclopropyl | CC(CBr)CC1CC1 | CC([CH]Br)CC1CC1 + [H] | 415.6 |